Calculated geometry (gas phase, Å, at the energy minimum)

20
C5H12N2S
H 2.97 -0.53 0.75
H 2.51 0.67 -1.23
C 1.09 -1.23 1.11
C 0.38 0.46 -1.06
H 0.29 1.44 -0.58
H 1.18 -2.20 0.61
C -2.65 1.31 -0.16
H 1.29 -1.37 2.18
H -2.59 1.27 0.92
H -3.69 1.47 -0.45
H -0.46 0.20 1.50
H 1.91 -0.99 -1.41
C 1.79 -0.05 -0.85
H -1.05 -1.46 1.27
S -2.18 -0.25 -0.93
H -2.06 2.15 -0.54
C -0.33 -0.73 0.92
N 2.02 -0.24 0.58
N -0.57 -0.49 -0.50
H 0.17 0.57 -2.12
SMILES: CSN1CCNCC1

26
C10H13ClN2
H -1.29 1.55 -2.34
H 1.97 0.13 -3.08
H -1.29 1.69 0.12
C -0.68 -1.91 3.28
H 0.22 -0.19 -3.09
C 0.76 -1.36 1.42
C 1.13 -0.23 -1.14
C 0.54 -2.02 2.62
H 2.01 0.21 -0.64
C -0.45 2.03 -1.81
C -1.69 -1.14 2.70
Cl 0.72 2.37 -4.11
H 1.33 -2.61 3.05
H -2.65 -1.06 3.19
H -0.61 3.10 -1.79
C 1.04 0.31 -2.55
H -2.29 0.06 1.04
C -0.36 1.49 -0.40
C -1.48 -0.50 1.49
H 0.44 2.03 0.14
N 0.82 1.76 -2.48
C -0.25 -0.59 0.83
N -0.09 0.06 -0.41
H -0.85 -2.42 4.21
H 1.72 -1.45 0.94
H 1.27 -1.31 -1.19
SMILES: ClN1CCN(c2ccccc2)CC1

23
C7H13FN2
C -0.52 1.69 -1.33
C 0.52 1.18 -0.34
C 1.18 -0.72 0.94
H -0.30 2.72 -1.61
H -3.16 0.30 0.11
H -1.37 -1.25 0.92
H -2.17 -0.33 -1.23
H 2.44 -1.31 -0.76
H -0.53 1.07 -2.22
H 0.73 -2.77 0.28
F -2.75 2.06 -1.67
N 0.19 -0.18 0.06
H 3.34 -1.20 0.83
C 1.36 -2.21 0.95
C -1.14 -0.22 0.66
C -2.17 0.30 -0.33
H -1.18 0.38 1.58
C 2.40 -1.32 0.32
H 0.56 1.85 0.53
H 1.59 -2.69 1.89
N -1.81 1.67 -0.65
H 1.50 1.17 -0.82
H 1.31 -0.20 1.89
SMILES: FN1CCN(C2CC2)CC1

26
C10H13FN2
C 0.73 0.70 -1.28
C 0.24 -0.86 0.52
H -1.78 0.74 0.92
N 0.06 0.43 -0.02
H -0.39 -2.54 3.41
H -0.83 2.95 0.41
H 0.27 0.14 -2.12
H 1.61 -3.90 -0.12
C 0.67 2.18 -1.59
C 0.63 -3.38 1.71
C -1.32 0.90 -0.05
H 1.77 0.40 -1.21
C -1.36 2.38 -0.37
C -0.22 -1.12 1.82
H -1.90 0.35 -0.80
H 0.78 -4.35 2.17
H 1.19 2.75 -0.80
H -0.70 -0.34 2.38
C -0.03 -2.37 2.40
F -0.70 3.99 -1.85
H -2.39 2.73 -0.44
C 1.10 -3.13 0.43
H 1.26 -1.73 -1.17
N -0.73 2.57 -1.66
C 0.90 -1.88 -0.16
H 1.14 2.39 -2.55
SMILES: FN1CCN(c2ccccc2)CC1

18
C6H8N4
H -0.53 2.30 0.57
C 1.78 -1.44 1.46
H 1.27 1.03 1.80
C 0.04 -1.43 -0.15
C -1.78 1.44 -1.46
N 2.47 -2.08 2.14
N 1.02 -0.69 0.65
N -2.47 2.08 -2.15
H 0.33 -0.29 -1.94
H 0.79 1.76 -0.48
N -1.02 0.69 -0.64
C -0.04 1.43 0.15
H 0.53 -2.30 -0.57
C 0.48 0.53 1.25
H -1.28 -1.03 -1.80
C -0.48 -0.53 -1.25
H -0.34 0.29 1.94
H -0.79 -1.76 0.48
SMILES: N#CN1CCN(C#N)CC1

20
C6H9N3O2
H 0.18 -0.82 2.07
H 0.26 1.38 -2.27
H -0.72 1.32 1.31
O -1.45 -2.76 -0.77
H 1.60 -0.64 1.02
N 1.02 4.06 -0.42
C 0.12 -0.53 -1.29
C 0.33 1.08 1.08
C -0.93 -2.17 0.15
H 1.16 -0.76 -1.53
O -1.05 -2.57 1.43
H 0.97 1.57 1.82
C 0.54 -0.42 1.12
H -1.15 1.20 -1.21
N 0.69 1.58 -0.25
C 0.85 2.91 -0.34
C -0.09 0.97 -1.33
H -1.60 -3.36 1.39
N -0.20 -1.03 0.03
H -0.53 -1.03 -2.01
SMILES: N#CN1CCN(C(=O)O)CC1